Calculated bond lengths and angles (gas phase, atoms numbered as in the SMILES, hydrogens last)

Cc1ccc(C[C@@H](C=O)C(N)=O)cc1:

bond: length (Å)
C1-C2: 1.503
C2:C3: 1.392
C3:C4: 1.392
C4:C5: 1.393
C5-C6: 1.505
C6-C7: 1.546
C7-C8: 1.509
C8=O9: 1.209
C7-C10: 1.528
C10-N11: 1.345
C10=O12: 1.220
C5:C13: 1.396
C13:C14: 1.389
C14:C2: 1.396
C1-H15: 1.089
C1-H16: 1.091
C1-H17: 1.088
C3-H18: 1.082
C4-H19: 1.083
C6-H20: 1.088
C6-H21: 1.092
C7-H22: 1.096
C8-H23: 1.105
N11-H24: 1.007
N11-H25: 1.004
C13-H26: 1.082
C14-H27: 1.083

angle: value (degrees)
C1-C2-C3: 121.2
C1-C2-C14: 120.7
C3-C2-C14: 118.1
C2-C3-C4: 120.9
C3-C4-C5: 120.9
C4-C5-C6: 120.9
C4-C5-C13: 118.3
C6-C5-C13: 120.8
C5-C6-C7: 112.2
C6-C7-C8: 109.0
C6-C7-C10: 109.8
C8-C7-C10: 119.7
C7-C8-O9: 127.7
C7-C10-N11: 117.6

Cc1ccc(C[C@@H](C=O)[C@H]2CO2)cc1:

bond: length (Å)
C1-C2: 1.503
C2:C3: 1.395
C3:C4: 1.389
C4:C5: 1.395
C5-C6: 1.504
C6-C7: 1.528
C7-C8: 1.512
C8=O9: 1.207
C7-C10: 1.508
C10-C11: 1.459
C11-O12: 1.433
C5:C13: 1.392
C13:C14: 1.391
C14:C2: 1.393
O12-C10: 1.429
C1-H15: 1.091
C1-H16: 1.089
C1-H17: 1.088
C3-H18: 1.083
C4-H19: 1.083
C6-H20: 1.091
C6-H21: 1.090
C7-H22: 1.096
C8-H23: 1.103
C10-H24: 1.086
C11-H25: 1.082
C11-H26: 1.083
C13-H27: 1.083
C14-H28: 1.083

angle: value (degrees)
C1-C2-C3: 120.9
C1-C2-C14: 121.1
C3-C2-C14: 118.0
C2-C3-C4: 121.0
C3-C4-C5: 121.0
C4-C5-C6: 120.5
C4-C5-C13: 118.0
C6-C5-C13: 121.4
C5-C6-C7: 111.7
C6-C7-C8: 112.4
C6-C7-C10: 112.3
C8-C7-C10: 108.8
C7-C8-O9: 124.2
C7-C10-C11: 121.3

N#C[C@@H](C=O)CCc1ccccc1:

bond: length (Å)
N1#C2: 1.157
C2-C3: 1.465
C3-C4: 1.525
C4=O5: 1.202
C3-C6: 1.527
C6-C7: 1.530
C7-C8: 1.506
C8:C9: 1.396
C9:C10: 1.389
C10:C11: 1.392
C11:C12: 1.389
C12:C13: 1.392
C13:C8: 1.394
C3-H14: 1.097
C4-H15: 1.102
C6-H16: 1.089
C6-H17: 1.090
C7-H18: 1.091
C7-H19: 1.091
C9-H20: 1.083
C10-H21: 1.081
C11-H22: 1.081
C12-H23: 1.081
C13-H24: 1.083

angle: value (degrees)
N1-C2-C3: 179.3
C2-C3-C4: 109.4
C2-C3-C6: 112.5
C4-C3-C6: 112.9
C3-C4-O5: 122.8
C3-C6-C7: 112.5
C6-C7-C8: 112.3
C7-C8-C9: 120.4
C7-C8-C13: 120.9
C9-C8-C13: 118.7
C8-C9-C10: 120.8
C9-C10-C11: 120.1
C10-C11-C12: 119.6
C11-C12-C13: 120.1

N#C[C@@H](C=O)CN:

bond: length (Å)
N1#C2: 1.156
C2-C3: 1.464
C3-C4: 1.525
C4=O5: 1.203
C3-C6: 1.529
C6-N7: 1.455
C3-H8: 1.094
C4-H9: 1.102
C6-H10: 1.088
C6-H11: 1.094
N7-H12: 1.011
N7-H13: 1.010

angle: value (degrees)
N1-C2-C3: 178.5
C2-C3-C4: 108.5
C2-C3-C6: 112.1
C4-C3-C6: 112.5
C3-C4-O5: 122.9
C3-C6-N7: 109.0

N#C[C@@H](C=O)COC(F)(F)F:

bond: length (Å)
N1#C2: 1.156
C2-C3: 1.464
C3-C4: 1.528
C4=O5: 1.201
C3-C6: 1.517
C6-O7: 1.430
O7-C8: 1.344
C8-F9: 1.316
C8-F10: 1.337
C8-F11: 1.335
C3-H12: 1.095
C4-H13: 1.100
C6-H14: 1.088
C6-H15: 1.087

angle: value (degrees)
N1-C2-C3: 177.2
C2-C3-C4: 109.2
C2-C3-C6: 112.6
C4-C3-C6: 111.1
C3-C4-O5: 122.4
C3-C6-O7: 106.1
C6-O7-C8: 114.7
O7-C8-F9: 108.2
O7-C8-F10: 112.1
O7-C8-F11: 112.3
F9-C8-F10: 108.6
F9-C8-F11: 108.7
F10-C8-F11: 106.8

N#CC[C@@H](C#N)C=O:

bond: length (Å)
N1#C2: 1.155
C2-C3: 1.461
C3-C4: 1.531
C4-C5: 1.463
C5#N6: 1.156
C4-C7: 1.530
C7=O8: 1.200
C3-H9: 1.088
C3-H10: 1.088
C4-H11: 1.094
C7-H12: 1.100

angle: value (degrees)
N1-C2-C3: 178.6
C2-C3-C4: 111.6
C3-C4-C5: 112.8
C3-C4-C7: 110.9
C5-C4-C7: 109.0
C4-C5-N6: 177.3
C4-C7-O8: 122.4